Bond strengths of C#CC=CCOCC=C, computed (gas phase, 298.15 K, ±0.5 kcal/mol)

bond	radicals formed	bond dissociation enthalpy (kcal/mol)
C-C	[C]#C + [CH]=CCOCC=C	138.9
C-C	[CH]=CC#C + [CH2]OCC=C	100.1
C-O	C#CC=C[CH2] + C=CC[O]	67.0
C-O	C#CC=CC[O] + [CH2]C=C (allyl radical)	71.1
C-C	C#CC=CCO[CH2] + [CH]=C (vinyl radical)	97.4
C-H	[C]#CC=CCOCC=C + [H] (hydrogen atom)	130.1
C-H	C#C[C]=CCOCC=C + [H] (hydrogen atom)	101.6
C-H	C#CC=[C]COCC=C + [H] (hydrogen atom)	111.0
C-H	C#CC=C[CH]OCC=C + [H] (hydrogen atom)	76.4
C-H	C#CC=CCO[CH]C=C + [H] (hydrogen atom)	81.5
C-H	C#CC=CCOC[C]=C + [H] (hydrogen atom)	109.2
C-H	[CH]=CCOCC=CC#C + [H] (hydrogen atom)	111.2